# Computed acidities (isolated molecules, 298.15 K, ±2 kJ/mol)

## NC(=O)c1cscc1[N+](=O)[O-]

| ion formed | atom | deprotonation enthalpy (kJ/mol) |
| --- | --- | --- |
| [NH-]C(=O)c1cscc1[N+](=O)[O-] | N | 1461.2 |

## NCc1ccsc1

| ion formed | atom | deprotonation enthalpy (kJ/mol) |
| --- | --- | --- |
| [NH-]Cc1ccsc1 | N | 1633.7 |

## NCc1cscc1-c1ccccc1

| ion formed | atom | deprotonation enthalpy (kJ/mol) |
| --- | --- | --- |
| [NH-]Cc1cscc1-c1ccccc1 | N | 1607.0 |

## NCc1cscc1Br

| ion formed | atom | deprotonation enthalpy (kJ/mol) |
| --- | --- | --- |
| [NH-]Cc1cscc1Br | N | 1619.5 |